# Reaction energies, calculated (gas phase, 298.15 K, ±1.1 kcal/mol)

reaction: type | heat of reaction (kcal/mol) | Gibbs energy of reaction (kcal/mol)
ON(CC(F)F)c1nc(Cl)nc(C#Cc2nnns2)c1F + chlorine (ClCl) -> ON(CC(F)(F)Cl)c1nc(Cl)nc(C#Cc2nnns2)c1F + hydrogen chloride (Cl): chlorination of a saturated carbon | -27.9 | -26.6
ON(CC(F)F)c1nc(Cl)nc(C#Cc2nnns2)c1F + methane (C) -> C#Cc1nnns1 + Cc1nc(Cl)nc(N(O)CC(F)F)c1F: exchange of groups with methane | 1.8 | -1.5
ON(CC(F)F)c1nc(Cl)nc(C#Cc2nnns2)c1F + hydrogen ([H][H]) -> ON(CC(F)F)c1nc(Cl)nc(C=Cc2nnns2)c1F: hydrogenation of the C#C bond to C=C | -49.9 | -40.7
ON(CC(F)F)c1nc(Cl)nc(C#Cc2nnns2)c1F + methane (C) -> CCN(O)c1nc(Cl)nc(C#Cc2nnns2)c1F + FCF: exchange of groups with methane | 5.7 | 3.3